**Geometry, calculated (gas phase, Å, at the energy minimum)**

22
C4H6N8O2S2
N -0.192 -1.052 -0.264
H 0.730 -2.105 -1.772
S 2.818 2.036 -2.867
C -0.964 -0.182 1.449
H -1.039 -1.965 -1.903
C -0.121 -1.440 -1.663
O -2.628 -0.543 3.365
N 0.295 -0.547 1.807
C 1.175 0.400 -2.540
H -0.739 2.204 3.169
N -1.145 1.392 3.610
N 1.271 1.608 -3.062
H -0.815 0.228 -2.697
H 1.737 -1.487 0.527
N 2.310 -0.148 -1.994
O -2.910 1.452 1.900
S -2.093 0.534 2.609
N 0.014 -0.326 -2.557
N -1.310 -0.457 0.207
N 3.315 0.664 -2.111
H -0.467 0.819 4.093
C 0.753 -1.085 0.694
SMILES: NS(=O)(=O)c1ncn(CNc2nnsn2)n1

20
C10H7NO2
C -1.313 0.332 1.019
H 1.305 -0.637 -2.727
H -3.389 0.640 0.858
N 4.553 1.158 1.511
C 1.262 -0.291 -1.705
C 1.146 0.575 0.943
H 3.386 -0.003 -1.541
H -3.195 -1.825 1.006
O -2.907 -1.860 -0.983
C -0.026 0.234 0.269
C -2.615 0.179 0.247
C 0.034 -0.197 -1.057
H 1.090 0.901 1.971
H -0.866 -0.483 -1.583
O -1.329 0.503 2.218
C 2.428 0.059 -1.044
C 2.367 0.495 0.284
C 3.575 0.861 0.967
C -2.938 -1.289 0.078
H -2.568 0.648 -0.732
SMILES: N#Cc1cccc(C(=O)CC=O)c1